# Electron affinities of radicals, computed (gas phase, 298.15 K, machine-learned potential, ±2 kJ/mol)

radical	anion	electron affinity (kJ/mol)
CC1(O)CCCC([N]O)CCC1	CC1(O)CCCC([N-]O)CCC1	53.2
CC1(O)CCCC(N[O])CCC1	CC1(O)CCCC(N[O-])CCC1	59.4
CC1([O])CCCC(NO)CCC1	CC1([O-])CCCC(NO)CCC1	206.3